# Isomers, computed (isolated molecules, 298.15 K)

## C8H11N3O (±0.02 eV)

isomer: ΔH relative to the lowest isomer listed (eV)
- NC(=O)[C@@H]1CCc2nc[nH]c2C1: 0.000
- NC(N)NC(=O)c1ccccc1: 0.208
- NCNc1cccc(C(N)=O)c1: 0.358
- CCc1ncc(NC(C)=O)cn1: 0.475
- Nc1ncnc2c1C[C@@H](CO)C2: 0.506
- CC(=O)c1cnc(N(C)C)nc1: 0.957
- CC(C)c1ccc(C(N)=O)nn1: 0.999
- CCc1ccc(NC(C)=O)nn1: 1.131
- C=C(C)c1cc(NC(C)=O)n[nH]1: 1.143
- CC(=O)C[C@@H](C)c1cnncn1: 1.975
- C[C@@H](c1cnnn1C=O)C1CC1: 2.776
- CC(C)CC(=O)c1ccnnn1: 2.827

## C20H29NO (±0.014 eV)

- NC[C@@H]1CCC[C@@H](CC(=O)[C@@H]2CCCCc3ccccc32)C1: 0.000
- NC[C@@H]1CCC[C@H](CC(=O)[C@@H]2CCCCc3ccccc32)C1: 0.014
- NC[C@@H]1CCC[C@H](CC(=O)[C@H]2CCCCc3ccccc32)C1: 0.039
- NC[C@@H]1CCC[C@@H](CC(=O)[C@H]2CCCCc3ccccc32)C1: 0.168

## C18H28N4O (±0.04 eV)

- OC[C@@H](N[C@@H]1CCC[C@@H]2CCC[C@H]3CCC[C@@]231)c1cncnn1: 0.000
- COCC(C)(C)[C@@H]1CCC[C@H](/N=N/c2ccnnc2)[C@@H]2CC[C@@H]21: 2.625

## C15H23N3O4S (±0.014 eV)

- CC(C)[C@@H]1CCC[C@@H](S(=O)(=O)[C@H](C=O)/N=C/c2cnon2)CC1: 0.000
- CC(C)[C@@H]1CCC[C@@H](S(=O)(=O)[C@@H](C=O)/N=C/c2cnon2)CC1: 0.013
- CC(C)[C@@H]1CCC[C@@H](S(=O)(=O)[C@H](C=O)/N=C\c2cnon2)CC1: 0.209
- CC(C)[C@@H]1CCC[C@@H](S(=O)(=O)[C@@H](C=O)/N=C\c2cnon2)CC1: 0.232

## C5H10O5 (±0.02 eV)

- COCCOC(=O)OCO: 0.000
- COCOC(=O)OCOC: 0.389

## C12H11NO3 (±0.011 eV)

- C=C/C=C(\CC(=O)O)C(=O)c1ccncc1: 0.000
- C=C/C=C(/CC(=O)O)C(=O)c1ccncc1: 0.054